**Computed geometry and vibrations (isolated molecules, Å, at the energy minimum)**

**C#Cc1cnncc1[C@@H](C)[C@@]1(Cl)CC[C@H](C)N[C@@H]1[Si](C)(C)C, C17H26ClN3Si**

Frequencies (harmonic, cm-1): 29, 50, 57, 67, 90, 107, 112, 128, 134, 154, 162, 168, 181, 193, 201, 204, 218, 223, 229, 230, 236, 244, 249, 257, 266, 300, 330, 336, 344, 372, 414, 478, 485, 507, 518, 534, 544, 568, 586, 632, 646, 650, 663, 675, 685, 692, 706, 720, 758, 763, 770, 793, 803, 845, 855, 865, 867, 872, 888, 934, 939, 955, 965, 967, 982, 1012, 1027, 1059, 1074, 1113, 1116, 1136, 1139, 1184, 1186, 1193, 1204, 1215, 1240, 1257, 1282, 1285, 1289, 1292, 1296, 1324, 1329, 1342, 1354, 1378, 1388, 1391, 1400, 1415, 1420, 1459, 1465, 1466, 1470, 1471, 1472, 1479, 1484, 1487, 1491, 1504, 1505, 1510, 1519, 1583, 1598, 2164, 2998, 3005, 3024, 3025, 3028, 3030, 3032, 3041, 3058, 3077, 3094, 3100, 3104, 3105, 3106, 3108, 3116, 3118, 3126, 3130, 3135, 3165, 3190, 3195, 3456, 3489
Zero-point energy: 251.5 kcal/mol
Entropy at 298.15 K (vibrations below 60 cm^-1 counted as 60): 683.3 J/(mol K)
Rotational constants (GHz): 0.314, 0.210, 0.180

48
C#Cc1cnncc1[C@@H](C)[C@@]1(Cl)CC[C@H](C)N[C@@H]1[Si](C)(C)C
H 1.6631 -1.9902 0.8153
C -2.9726 2.9112 2.4927
H -3.1331 3.2860 3.4736
H -0.5648 -0.8081 -0.6270
H 3.0118 -2.7385 -0.8830
Cl 2.1436 0.8109 1.2327
H -0.1852 -1.3632 -3.3484
C -0.4152 0.2651 1.9400
H 0.6015 1.8634 -0.9488
H -4.7753 2.0209 -0.1964
C 0.1730 3.1029 0.7140
C 0.4507 -0.7204 -0.2187
H -1.4589 0.2287 1.6173
C 0.4246 0.5239 0.6904
H -0.2629 3.0689 1.7073
C -1.6164 1.2110 -1.9193
C -2.7573 2.4918 1.3818
N -2.7700 1.0444 -2.5497
C 3.2056 -1.7236 -1.2281
H 1.2349 3.3095 0.8113
C 0.7085 -1.8723 -2.9826
H 0.9155 -1.0143 3.0609
H -0.2903 3.9289 0.1750
C -2.6335 1.9862 0.0508
N -3.9045 1.3351 -1.9058
C 0.1944 -3.5288 2.2894
C -0.0332 1.8026 -0.0654
H -0.7899 -1.2027 3.4585
C -3.8296 1.7904 -0.6672
H 3.7401 -1.1832 -0.4462
H -0.7463 0.9647 -2.5135
H -0.4580 -3.7394 3.1362
H 1.3599 1.3372 -2.9875
H 0.1131 -4.3407 1.5696
C -1.4464 1.6660 -0.6022
N 0.7002 -1.9757 0.4948
C -0.1700 -2.2052 1.6469
C 2.1660 0.7703 -2.5216
H 1.2216 -3.4981 2.6586
C -0.0903 -1.0490 2.6340
H -1.1928 -2.2631 1.2574
H 3.8656 -1.7882 -2.0955
H -0.3223 1.1027 2.6297
H 2.8780 0.5232 -3.3129
Si 1.6334 -0.8453 -1.7291
H 0.3960 -2.8156 -2.5334
H 1.3375 -2.0990 -3.8448
H 2.6801 1.4189 -1.8112

**C=C[C@@H](O)C(=O)OCCl, C5H7ClO3**

Frequencies (harmonic, cm-1): 32, 55, 78, 82, 213, 256, 306, 347, 364, 371, 446, 506, 661, 682, 768, 787, 897, 952, 961, 1010, 1031, 1051, 1128, 1163, 1216, 1286, 1300, 1312, 1329, 1379, 1440, 1461, 1489, 1694, 1806, 3059, 3127, 3149, 3170, 3210, 3244, 3756
Zero-point energy: 75.2 kcal/mol
Entropy at 298.15 K (vibrations below 60 cm^-1 counted as 60): 416.5 J/(mol K)
Rotational constants (GHz): 2.177, 0.826, 0.684

16
C=C[C@@H](O)C(=O)OCCl
Cl 1.1707 -1.7645 2.5421
O -1.3502 2.0108 -0.5481
O 1.2666 -0.1962 0.4351
C -1.1298 -1.1797 -1.9661
H 2.0955 0.3637 2.2382
C 1.9926 -0.5066 1.6011
H 0.1701 1.0219 -1.5019
H -1.3294 2.2611 0.3834
H -2.1656 -0.5345 -0.2494
C -1.3544 -0.3579 -0.9456
C -0.5347 0.8740 -0.6810
H 2.9430 -0.9050 1.2735
C 0.2665 0.6920 0.5934
H -0.3260 -0.9960 -2.6666
O 0.0263 1.2717 1.6185
H -1.7412 -2.0550 -2.1266

**C#CC/C=C/S, C5H6S**

Frequencies (harmonic, cm-1): 115, 125, 199, 261, 263, 323, 363, 614, 645, 658, 747, 790, 905, 959, 966, 966, 1056, 1238, 1270, 1325, 1360, 1477, 1681, 2180, 2704, 3033, 3064, 3158, 3181, 3464
Zero-point energy: 55.9 kcal/mol
Entropy at 298.15 K (vibrations below 60 cm^-1 counted as 60): 350.8 J/(mol K)
Rotational constants (GHz): 7.446, 1.283, 1.102

12
C#CC/C=C/S
C 0.0132 -1.0893 -0.6241
S -1.4775 2.5328 0.8283
C -0.5108 1.1273 0.4340
H -1.8570 0.0626 -0.7730
H 0.4740 1.1614 0.8827
H 0.1299 -1.1870 -1.7058
C -0.8711 0.0930 -0.3239
H -2.5683 2.1763 0.1411
C 2.4255 -0.9513 0.4993
C 1.3366 -1.0204 -0.0117
H 3.3878 -0.9011 0.9445
H -0.4824 -2.0042 -0.2914